Computed positions (Å) and forces (kcal/mol/Å, ±0.2), one bond to hydrogen stretched or pressed. Atoms in the order of the SMILES, hydrogens last

molecule	bond	relaxed length (Å)	length (Å)	force on H, away from its neighbour (kcal/mol/Å)	energy above the relaxed shape (kcal/mol)
CC(=O)O/C=C\CCc1ccccc1	C14–H28	1.081	0.996	88.8	3.5
CC(=O)N/C=C/C(=O)OC[Si](C)(C)C	C14–H29	1.091	1.003	84.9	3.4

CC(=O)O/C=C\CCc1ccccc1

atom x y z Fx Fy Fz
C1 -1.985 -1.629 1.645 0.0 0.5 -0.2
C2 -2.243 -0.308 0.990 0.4 -0.3 0.5
O3 -3.210 -0.012 0.344 -0.1 0.1 -0.1
O4 -1.201 0.537 1.219 -0.3 -0.5 0.2
C5 -1.285 1.794 0.653 -0.3 -0.1 0.0
C6 -0.187 2.527 0.502 0.6 0.5 -0.6
C7 1.205 2.082 0.828 -0.1 0.5 0.0
C8 1.928 1.485 -0.396 -0.6 0.1 -0.4
C9 1.348 0.160 -0.806 0.3 -2.6 0.9
C10 1.791 -1.016 -0.198 0.7 0.9 0.3
C11 1.228 -2.244 -0.523 -0.2 -0.4 -0.1
C12 0.199 -2.313 -1.457 -0.6 -0.6 -0.3
C13 -0.254 -1.148 -2.067 1.1 -1.6 1.0
C14 0.323 0.077 -1.748 28.2 -70.3 38.3
H15 -1.109 -2.082 1.183 0.0 -0.1 0.0
H16 -1.769 -1.482 2.701 0.0 0.0 0.1
H17 -2.851 -2.268 1.519 0.0 -0.1 -0.1
H18 -2.277 2.104 0.368 -0.2 0.0 0.0
H19 -0.323 3.506 0.062 0.0 0.0 0.0
H20 1.184 1.337 1.623 0.0 -0.2 0.1
H21 1.779 2.936 1.190 0.0 -0.3 0.0
H22 1.869 2.190 -1.228 0.2 0.1 0.2
H23 2.983 1.359 -0.151 0.2 -0.1 0.0
H24 2.589 -0.967 0.533 -0.1 -0.1 -0.1
H25 1.594 -3.146 -0.051 -0.1 0.2 -0.1
H26 -0.243 -3.267 -1.712 0.1 0.1 0.2
H27 -1.053 -1.193 -2.793 -0.1 0.1 0.0
H28 -0.003 0.908 -2.189 -29.2 74.0 -39.5

CC(=O)N/C=C/C(=O)OC[Si](C)(C)C

atom x y z Fx Fy Fz
C1 5.104 -2.328 -0.176 -0.1 -0.2 -0.5
C2 3.680 -1.848 -0.097 -0.1 1.0 0.2
O3 2.724 -2.591 -0.075 -0.1 -0.2 -0.1
N4 3.538 -0.473 -0.078 0.8 -1.1 -0.1
C5 2.303 0.142 -0.059 -0.3 0.5 0.0
C6 2.133 1.470 -0.043 0.3 0.4 0.0
C7 0.807 2.098 -0.028 -0.5 0.0 -0.3
O8 0.633 3.293 -0.022 0.1 -0.4 0.1
O9 -0.197 1.199 -0.022 0.1 0.2 0.1
C10 -1.528 1.761 -0.010 -0.1 0.6 -0.3
Si11 -2.749 0.325 0.082 1.4 1.2 -0.3
C12 -2.415 -0.636 1.643 0.1 0.2 0.2
C13 -4.464 1.062 0.108 -0.4 -0.4 0.7
C14 -2.517 -0.763 -1.413 51.7 61.4 -2.0
H15 5.783 -1.691 0.386 0.1 0.1 0.0
H16 5.418 -2.331 -1.220 0.0 0.1 0.4
H17 5.150 -3.343 0.202 0.1 0.0 0.0
H18 4.367 0.096 -0.089 -0.4 -0.1 0.0
H19 1.472 -0.546 -0.057 0.0 -0.1 0.0
H20 2.966 2.160 -0.045 -0.2 -0.2 0.0
H21 -1.623 2.436 0.843 0.1 0.2 0.3
H22 -1.667 2.372 -0.905 0.0 -0.4 0.4
H23 -1.405 -1.047 1.635 -0.1 0.1 0.0
H24 -2.512 -0.002 2.526 -0.1 -0.2 -0.2
H25 -3.114 -1.467 1.749 0.0 -0.2 0.2
H26 -5.217 0.275 0.171 0.0 0.2 0.1
H27 -4.665 1.639 -0.795 0.1 0.4 -0.4
H28 -4.602 1.721 0.967 0.1 -0.3 -0.4
H29 -3.164 -1.530 -1.403 -54.8 -64.9 1.0
H30 -1.508 -1.176 -1.440 1.0 1.6 0.1
H31 -2.676 -0.204 -2.338 1.2 1.0 0.8